Bond lengths and angles, calculated (isolated molecules, atoms numbered as in the SMILES, hydrogens last)

**CC[C@@H]1CCC[C@]1(/N=C(\c1nc(B(O)O)ns1)C(C)C)C(=O)O**

bond: length (Å)
C1-C2: 1.523
C2-C3: 1.519
C3-C4: 1.528
C4-C5: 1.543
C5-C6: 1.539
C6-C7: 1.548
C7-N8: 1.457
N8=C9: 1.269
C9-C10: 1.494
C10:N11: 1.312
N11:C12: 1.374
C12-B13: 1.580
B13-O14: 1.352
B13-O15: 1.351
C12:N16: 1.320
N16:S17: 1.644
C9-C18: 1.517
C18-C19: 1.521
C18-C20: 1.531
C7-C21: 1.520
C21=O22: 1.204
C21-O23: 1.348
C7-C3: 1.551
S17:C10: 1.718
C1-H24: 1.089
C1-H25: 1.090
C1-H26: 1.091
C2-H27: 1.094
C2-H28: 1.092
C3-H29: 1.095
C4-H30: 1.089
C4-H31: 1.089
C5-H32: 1.087
C5-H33: 1.088
C6-H34: 1.088
C6-H35: 1.091
O14-H36: 0.960
O15-H37: 0.960
C18-H38: 1.094
C19-H39: 1.089
C19-H40: 1.088
C19-H41: 1.090
C20-H42: 1.089
C20-H43: 1.088
C20-H44: 1.091
O23-H45: 0.966

angle: value (degrees)
C1-C2-C3: 112.3
C2-C3-C4: 115.7
C2-C3-C7: 114.4
C4-C3-C7: 106.1
C3-C4-C5: 105.9
C4-C5-C6: 106.8
C5-C6-C7: 106.6
C6-C7-N8: 117.0
C6-C7-C21: 111.5
C6-C7-C3: 102.4
N8-C7-C21: 107.7
N8-C7-C3: 106.9
C21-C7-C3: 111.1
C7-N8-C9: 123.4

**CSc1ncco1**

bond: length (Å)
C1-S2: 1.800
S2-C3: 1.734
C3:N4: 1.293
N4:C5: 1.395
C5:C6: 1.346
C6:O7: 1.374
O7:C3: 1.352
C1-H8: 1.085
C1-H9: 1.085
C1-H10: 1.087
C5-H11: 1.074
C6-H12: 1.072

angle: value (degrees)
C1-S2-C3: 97.7
S2-C3-N4: 129.0
S2-C3-O7: 115.9
N4-C3-O7: 115.1
C3-N4-C5: 103.6
N4-C5-C6: 109.4
C5-C6-O7: 108.0
C6-O7-C3: 103.9

**c1coc([C@@H]2CCN2)c1**

bond: length (Å)
C1:C2: 1.354
C2:O3: 1.362
O3:C4: 1.364
C4-C5: 1.479
C5-C6: 1.549
C6-C7: 1.538
C7-N8: 1.483
C4:C9: 1.356
C9:C1: 1.434
N8-C5: 1.477
C1-H10: 1.075
C2-H11: 1.074
C5-H12: 1.095
C6-H13: 1.087
C6-H14: 1.085
C7-H15: 1.093
C7-H16: 1.088
N8-H17: 1.011
C9-H18: 1.075

angle: value (degrees)
C2-C1-C9: 106.2
C1-C2-O3: 110.6
C2-O3-C4: 106.7
O3-C4-C5: 116.8
O3-C4-C9: 110.4
C5-C4-C9: 132.8
C4-C5-C6: 119.7
C4-C5-N8: 114.0
C6-C5-N8: 88.3
C5-C6-C7: 85.6
C6-C7-N8: 88.5
C7-N8-C5: 90.3
C4-C9-C1: 106.1